Distorted molecules: computed positions (Å) and forces (eV/Å, ±0.009); atoms in the order of the SMILES, hydrogens last

## C#CC/C=C/C=C/C=C/Br

Energy above the relaxed shape: 8.45 eV

atom x y z Fx Fy Fz
C1 -3.96 0.63 -0.04 -19.58 31.34 5.60
C2 -3.36 -0.19 -0.14 16.18 -27.02 -4.63
C3 -2.92 -1.51 -0.39 5.08 0.04 -3.59
C4 -1.32 -1.34 -0.26 -6.54 -16.24 -5.48
C5 -0.71 -0.40 0.07 10.66 11.23 3.64
C6 0.89 -0.41 0.18 -4.84 4.06 -0.72
C7 1.61 0.76 0.16 1.69 -4.25 1.39
C8 3.12 0.54 0.34 -5.79 13.70 0.52
C9 3.73 1.85 0.28 3.15 -9.77 -0.06
Br10 5.64 1.73 0.52 -0.43 0.65 -0.30
H11 -4.37 1.67 0.36 0.76 -3.05 -1.61
H12 -3.02 -2.05 0.46 -1.32 -2.30 1.89
H13 -3.08 -2.06 -1.45 -0.24 1.58 2.85
H14 -0.64 -2.43 -0.54 -2.16 2.95 0.96
H15 -1.22 0.51 0.14 -0.33 1.64 0.62
H16 1.11 -1.40 0.00 1.88 -2.01 -0.02
H17 1.18 1.75 0.27 -0.01 -0.17 -0.07
H18 3.59 -0.18 0.03 4.48 -7.76 -2.41
H19 3.29 2.65 0.55 -2.64 5.39 1.43

Bond to hydrogen, length, relaxed length, force on H away from its neighbour:
C1–H11 1.19 1.06 -3.48
C3–H12 1.01 1.10 2.95
C3–H13 1.20 1.09 -3.20
C4–H14 1.31 1.08 -3.77
C5–H15 1.05 1.08 1.63
C6–H16 1.03 1.09 2.34
C7–H17 1.08 1.09 -0.16
C8–H18 0.91 1.09 9.23
C9–H19 0.95 1.08 6.15

## CS[C@@H]1CC[C@@H](CN)C1

Energy above the relaxed shape: 7.67 eV

atom x y z Fx Fy Fz
C1 2.95 2.00 -0.92 -2.96 3.43 1.52
S2 1.77 1.54 0.37 0.59 0.22 0.03
C3 1.46 -0.14 -0.16 -18.07 8.70 1.59
C4 0.34 -0.14 -1.46 9.62 -0.54 0.20
C5 -0.83 0.27 -0.99 -4.58 7.73 5.70
C6 -1.10 -0.04 0.62 3.54 -4.62 -5.76
C7 -2.12 -1.20 0.64 -4.99 19.21 13.51
N8 -2.18 -1.40 2.20 -0.08 -3.95 -3.13
C9 0.28 -0.71 0.86 3.43 3.45 2.12
H10 2.51 2.12 -1.84 -1.40 0.16 -1.92
H11 3.47 2.92 -0.76 -0.08 0.65 0.77
H12 3.64 1.34 -1.02 4.21 -4.41 -0.33
H13 2.19 -0.60 -0.25 12.89 -8.57 -1.73
H14 0.87 0.45 -2.15 0.05 1.24 -1.26
H15 0.59 -1.07 -1.80 -0.72 -3.07 -0.93
H16 -1.65 0.06 -1.47 -4.31 -2.07 -2.76
H17 -1.00 1.50 -1.13 1.05 -2.75 0.56
H18 -1.18 0.83 1.18 -1.02 1.37 1.15
H19 -3.17 -0.65 0.33 2.10 -1.43 0.48
H20 -2.07 -1.89 0.17 2.15 -14.51 -9.51
H21 -2.94 -2.05 2.42 0.26 0.24 0.09
H22 -2.33 -0.59 2.70 -0.44 2.22 0.65
H23 0.70 -0.44 1.89 -0.83 -0.79 -0.97
H24 0.32 -1.75 0.74 -0.42 -1.90 -0.08

Bond to hydrogen, length, relaxed length, force on H away from its neighbour:
C1–H10 1.03 1.09 2.34
C1–H11 1.07 1.09 0.64
C1–H12 0.96 1.09 6.09
C3–H13 0.87 1.09 15.57
C4–H14 1.05 1.09 1.55
C4–H15 1.02 1.10 2.93
C5–H16 0.97 1.10 5.44
C5–H17 1.25 1.09 -2.91
C6–H18 1.04 1.09 1.85
C7–H19 1.23 1.09 -2.56
C7–H20 0.84 1.10 17.44
N8–H21 1.02 1.02 -0.33
N8–H22 0.96 1.01 2.27
C9–H23 1.14 1.08 -1.36
C9–H24 1.05 1.10 1.88

## C=C(C)/C=N/CCc1ccccc1

Energy above the relaxed shape: 5.03 eV

atom x y z Fx Fy Fz
C1 -3.20 0.74 1.18 -3.16 -5.02 -11.39
C2 -2.56 0.50 -0.21 -0.82 3.02 10.05
C3 -3.14 -0.07 -1.33 -2.19 -8.69 2.44
C4 -1.24 1.06 -0.27 2.17 2.86 1.35
N5 -0.62 1.08 -1.36 3.34 0.67 -1.70
C6 0.85 1.70 -1.29 -3.34 0.06 -5.51
C7 1.80 0.59 -1.49 0.76 -0.64 0.17
C8 1.73 -0.27 -0.20 1.77 -0.04 0.39
C9 0.88 -1.45 -0.19 1.19 2.54 -0.96
C10 0.87 -2.20 0.91 0.31 -2.11 2.45
C11 1.71 -1.85 2.06 -4.60 -5.74 -0.88
C12 2.49 -0.85 2.08 4.25 7.56 -1.15
C13 2.54 0.07 0.96 -1.68 0.74 -2.68
H14 -2.75 0.97 1.96 4.77 2.80 6.43
H15 -4.12 0.18 1.43 0.28 0.63 -0.73
H16 -4.20 -0.56 -1.09 2.22 1.09 -0.38
H17 -3.26 0.57 -2.01 -0.79 4.68 -5.59
H18 -2.48 -0.94 -1.71 -0.97 1.37 0.34
H19 -0.64 1.76 0.51 -2.31 -2.00 -0.43
H20 0.98 2.39 -2.31 -0.66 -1.27 2.89
H21 1.02 2.20 -0.40 0.12 1.44 1.87
H22 1.44 0.02 -2.40 0.74 0.41 1.02
H23 2.80 1.11 -1.70 -1.07 -1.35 0.46
H24 0.26 -1.62 -1.07 0.12 -0.22 0.07
H25 0.30 -3.17 0.93 0.58 1.36 0.22
H26 1.63 -2.51 2.91 0.07 -0.16 0.13
H27 3.14 -0.44 2.85 -0.37 -1.03 0.58
H28 3.04 1.16 0.90 -0.72 -2.95 0.55

Bond to hydrogen, length, relaxed length, force on H away from its neighbour:
C1–H14 0.93 1.08 8.40
C1–H15 1.11 1.09 -0.72
C3–H16 1.19 1.08 -2.50
C3–H17 0.94 1.09 7.32
C3–H18 1.16 1.09 -1.70
C4–H19 1.21 1.10 -2.58
C6–H20 1.24 1.09 -3.16
C6–H21 1.03 1.10 2.32
C7–H22 1.13 1.09 -1.26
C7–H23 1.15 1.09 -1.63
C9–H24 1.09 1.08 -0.09
C10–H25 1.13 1.08 -1.46
C11–H26 1.08 1.08 0.20
C12–H27 1.09 1.08 -0.20
C13–H28 1.20 1.08 -3.01

## C=C[C@@H](CC(C)=O)OC(=O)CCC#N

Energy above the relaxed shape: 1.30 eV

atom x y z Fx Fy Fz
C1 0.40 3.29 1.77 0.22 -0.15 0.64
C2 0.24 2.55 0.66 2.43 6.22 -0.84
C3 -0.16 1.22 0.61 0.39 -4.14 2.53
C4 -1.34 0.96 -0.22 -0.28 -0.73 -1.55
C5 -1.79 -0.47 -0.21 -0.86 -3.87 2.21
C6 -2.93 -0.85 -1.21 2.37 2.60 0.37
O7 -1.37 -1.37 0.60 -0.89 3.31 -2.62
O8 0.89 0.38 0.09 0.56 0.52 -1.81
C9 1.71 -0.32 0.87 -1.50 -1.94 0.29
O10 1.64 -0.33 2.06 0.58 0.56 0.85
C11 2.43 -1.42 0.08 0.26 0.04 1.92
C12 1.50 -2.43 -0.59 1.37 0.92 -0.86
C13 0.75 -1.86 -1.71 0.88 -0.69 1.11
N14 0.19 -1.49 -2.63 -0.85 0.63 -1.26
H15 0.25 2.80 2.76 -0.02 0.63 -0.75
H16 0.75 4.36 1.76 -0.52 -1.49 -0.08
H17 0.57 3.13 -0.28 -0.84 -1.34 1.03
H18 -0.32 0.85 1.66 -0.19 0.30 -0.81
H19 -1.14 1.18 -1.30 -0.14 0.20 0.65
H20 -2.13 1.59 0.14 -0.57 0.20 -0.12
H21 -3.30 -1.80 -1.00 -0.97 -1.29 0.62
H22 -2.37 -0.93 -2.15 -0.30 0.20 -0.33
H23 -3.64 0.01 -1.25 0.20 -0.90 -0.14
H24 3.14 -1.90 0.81 -0.96 0.36 -0.90
H25 2.97 -0.94 -0.65 1.58 0.96 -1.72
H26 0.83 -2.70 0.14 -1.75 -1.17 1.44
H27 2.08 -3.28 -0.95 -0.19 0.07 0.13

Bond to hydrogen, length, relaxed length, force on H away from its neighbour:
C1–H15 1.11 1.08 -0.94
C1–H16 1.13 1.08 -1.58
C2–H17 1.15 1.09 -1.75
C3–H18 1.12 1.09 -0.83
C4–H19 1.12 1.09 -0.61
C4–H20 1.07 1.09 0.50
C6–H21 1.04 1.09 1.65
C6–H22 1.10 1.09 0.12
C6–H23 1.12 1.08 -0.82
C11–H24 1.13 1.09 -1.34
C11–H25 1.03 1.09 2.50
C12–H26 1.03 1.09 2.47
C12–H27 1.09 1.09 -0.20

## C/N=C(\CC1CCC1)c1ccc(F)cc1

Energy above the relaxed shape: 0.77 eV

atom x y z Fx Fy Fz
C1 2.05 1.68 1.81 -1.24 -0.30 0.31
N2 1.73 0.30 1.43 0.14 0.02 0.43
C3 0.55 -0.02 1.01 0.39 1.64 0.82
C4 -0.55 0.97 0.76 -0.41 -0.50 -0.19
C5 -0.78 1.14 -0.73 -1.96 -0.95 -0.78
C6 0.27 1.83 -1.61 -0.49 0.52 -0.09
C7 -0.94 2.49 -2.38 1.25 -0.83 -2.13
C8 -1.85 2.24 -1.22 1.85 -1.25 0.98
C9 0.28 -1.41 0.76 1.43 -3.01 -0.86
C10 1.40 -2.32 0.65 -0.17 2.88 0.67
C11 1.22 -3.63 0.40 -1.12 -2.73 -0.70
C12 -0.07 -4.14 0.20 -0.62 0.99 0.49
F13 -0.28 -5.46 0.02 0.27 0.75 -0.04
C14 -1.18 -3.26 0.28 -0.54 -6.12 -1.03
C15 -0.98 -2.01 0.54 0.74 5.72 1.07
H16 1.93 2.33 0.96 0.22 0.47 -0.50
H17 3.06 1.74 2.19 0.28 -0.14 -0.04
H18 1.37 2.11 2.59 0.36 -0.51 -0.37
H19 -0.32 1.93 1.19 0.21 0.46 0.32
H20 -1.46 0.61 1.26 0.13 0.14 -0.24
H21 -1.07 0.15 -1.18 0.39 1.09 0.47
H22 0.78 2.58 -1.01 0.19 -0.03 -0.20
H23 0.99 1.20 -2.16 -0.29 0.34 0.21
H24 -1.17 1.83 -3.28 0.04 0.85 1.10
H25 -0.79 3.51 -2.74 -0.11 -0.13 0.08
H26 -1.85 3.04 -0.52 0.10 0.94 0.68
H27 -2.84 1.94 -1.36 -1.32 -0.58 -0.41
H28 2.43 -1.94 0.80 -0.74 -0.07 -0.09
H29 2.01 -4.35 0.33 0.54 -0.02 0.05
H30 -2.18 -3.73 0.17 0.67 0.57 0.05
H31 -1.82 -1.32 0.61 -0.20 -0.19 -0.03

Bond to hydrogen, length, relaxed length, force on H away from its neighbour:
C1–H16 1.08 1.09 0.65
C1–H17 1.08 1.09 0.24
C1–H18 1.12 1.09 -0.67
C4–H19 1.08 1.09 0.58
C4–H20 1.10 1.09 -0.26
C5–H21 1.13 1.10 -1.25
C6–H22 1.09 1.09 -0.04
C6–H23 1.10 1.09 -0.49
C7–H24 1.14 1.08 -1.37
C7–H25 1.09 1.09 -0.16
C8–H26 1.06 1.09 1.16
C8–H27 1.04 1.09 1.47
C10–H28 1.11 1.08 -0.72
C11–H29 1.07 1.07 0.41
C14–H30 1.11 1.08 -0.85
C15–H31 1.09 1.08 0.03

## COCC(=O)O/N=C\CO

Energy above the relaxed shape: 7.80 eV

atom x y z Fx Fy Fz
C1 -1.94 0.69 -3.10 4.55 3.50 1.58
O2 -2.29 0.06 -1.91 -7.08 2.52 -0.96
C3 -1.51 -0.09 -0.93 4.83 -9.86 4.08
C4 -0.69 0.88 -0.19 0.09 -16.07 2.88
O5 -0.65 1.91 -0.43 0.44 18.16 -3.58
O6 0.25 0.45 0.82 0.43 -1.53 0.63
N7 0.35 -0.96 0.91 -0.56 -3.01 -0.25
C8 1.17 -1.52 1.75 1.53 7.25 0.58
C9 2.04 -0.37 2.63 -5.44 -2.26 0.41
O10 2.75 0.55 1.97 5.82 -4.04 6.61
H11 -2.66 1.29 -3.75 0.48 -1.98 1.14
H12 -1.25 -0.09 -3.37 0.14 0.01 -2.54
H13 -1.11 1.58 -2.75 -2.14 -1.91 -1.21
H14 -0.72 -1.13 -1.42 -0.74 2.89 1.62
H15 -1.82 -1.12 0.09 0.05 3.20 -2.86
H16 1.50 -2.49 2.03 -0.93 -1.27 -0.88
H17 2.38 -1.01 3.47 1.88 0.94 -0.79
H18 1.22 0.14 3.17 -0.04 -0.16 -0.27
H19 2.55 1.02 1.29 -3.29 3.63 -6.20

Bond to hydrogen, length, relaxed length, force on H away from its neighbour:
C1–H11 1.14 1.09 -1.99
C1–H12 1.08 1.09 0.72
C1–H13 1.27 1.09 -3.08
C3–H14 1.39 1.09 -3.14
C3–H15 1.48 1.08 -4.20
C8–H16 1.06 1.08 0.64
C9–H17 1.11 1.08 -0.56
C9–H18 1.11 1.09 -0.18
O10–H19 0.85 0.96 7.74